# Calculated tautomeric equilibria (isolated molecules, 298.15 K, ±1.7 kJ/mol)

{"tautomer_a": "N=C(O)n1cnnn1", "tautomer_b": "NC(=O)n1cnnn1", "delta_h_a_to_b_kj_per_mol": -68.7, "delta_g_a_to_b_kj_per_mol": -70.7}
{"tautomer_a": "CS(=O)(=O)OC=C(O)O", "tautomer_b": "CS(=O)(=O)OCC(=O)O", "delta_h_a_to_b_kj_per_mol": -94.7, "delta_g_a_to_b_kj_per_mol": -95.6}
{"tautomer_a": "C=CC=C(O)C=CCS", "tautomer_b": "C=CCC(=O)C=CCS", "delta_h_a_to_b_kj_per_mol": -16.9, "delta_g_a_to_b_kj_per_mol": -17.1}
{"tautomer_a": "CC=CC(=O)C=CCS", "tautomer_b": "C=CCC(=O)C=CCS", "delta_h_a_to_b_kj_per_mol": 17.2, "delta_g_a_to_b_kj_per_mol": 18.1}
{"tautomer_a": "CSc1cc(=N)[nH]o1", "tautomer_b": "CSc1cc(N)no1", "delta_h_a_to_b_kj_per_mol": -81.1, "delta_g_a_to_b_kj_per_mol": -81.7}
{"tautomer_a": "N#CCC1=C(O)OCC1", "tautomer_b": "N#CCC1CCOC1=O", "delta_h_a_to_b_kj_per_mol": -97.3, "delta_g_a_to_b_kj_per_mol": -94.5}
{"tautomer_a": "O=Cc1c[nH]ccc1=O", "tautomer_b": "O=Cc1cnccc1O", "delta_h_a_to_b_kj_per_mol": -34.0, "delta_g_a_to_b_kj_per_mol": -30.1}
{"tautomer_a": "O=CC1C=NC=CC1=O", "tautomer_b": "O=Cc1cnccc1O", "delta_h_a_to_b_kj_per_mol": -129.0, "delta_g_a_to_b_kj_per_mol": -122.5}